Vibrations, computed (gas phase, harmonic)

CN(C)[C@H]1CCC=C[C@H]1C(=O)O, C9H15NO2:

Harmonic vibrations (cm^-1): 31, 80, 102, 147, 194, 221, 234, 247, 291, 372, 381, 418, 435, 447, 497, 509, 570, 598, 699, 737, 764, 826, 893, 901, 940, 988, 993, 1009, 1026, 1054, 1066, 1070, 1096, 1116, 1136, 1170, 1192, 1211, 1244, 1266, 1268, 1292, 1305, 1333, 1344, 1375, 1385, 1408, 1427, 1447, 1476, 1485, 1499, 1504, 1509, 1517, 1523, 1538, 1713, 1815, 2938, 2977, 2982, 3016, 3041, 3042, 3072, 3091, 3104, 3107, 3120, 3149, 3154, 3169, 3204
Zero-point energy: 6.416 eV
Entropy at 298.15 K (vibrations below 60 cm^-1 counted as 60): 439.9 J/(mol K)
Rotational constants (GHz): 1.164, 0.901, 0.631

C#Cc1cc(C(C)(C)CC(C)=O)c([Si](C)(C)C)nn1, C15H22N2OSi:

Harmonic vibrations (cm^-1): 25, 51, 54, 68, 74, 106, 110, 123, 135, 142, 149, 162, 169, 193, 202, 221, 228, 232, 247, 254, 268, 287, 297, 324, 345, 350, 366, 402, 423, 451, 472, 510, 533, 555, 582, 614, 647, 657, 665, 678, 686, 691, 707, 728, 767, 780, 806, 818, 848, 858, 862, 870, 874, 926, 949, 957, 974, 987, 1025, 1052, 1087, 1112, 1145, 1167, 1194, 1208, 1222, 1250, 1287, 1290, 1298, 1301, 1367, 1372, 1391, 1398, 1404, 1422, 1452, 1455, 1458, 1462, 1468, 1473, 1474, 1479, 1486, 1496, 1502, 1513, 1524, 1531, 1612, 1776, 2174, 3026, 3029, 3030, 3030, 3036, 3039, 3042, 3097, 3101, 3104, 3107, 3109, 3110, 3112, 3120, 3133, 3139, 3146, 3163, 3167, 3229, 3463
Zero-point energy: 9.133 eV
Entropy at 298.15 K (vibrations below 60 cm^-1 counted as 60): 651.1 J/(mol K)
Rotational constants (GHz): 0.397, 0.306, 0.229